Calculated acidities (gas phase, 298.15 K, ±2 kJ/mol)

NC(=O)c1coc(CO)n1:

ion formed: atom; deprotonation enthalpy (kJ/mol)
[NH-]C(=O)c1coc(CO)n1: N; 1486
NC(=O)c1coc(C[O-])n1: O; 1515

NC(=O)c1coc(Cl)n1:

[NH-]C(=O)c1coc(Cl)n1: N; 1486

NC(=O)c1coc(F)n1:

[NH-]C(=O)c1coc(F)n1: N; 1486

NC(=O)c1coc(N)n1:

[NH-]c1nc(C(N)=O)co1: N; 1455
[NH-]C(=O)c1coc(N)n1: N; 1515

NC(=O)c1coc(O)n1:

NC(=O)c1coc([O-])n1: O; 1353
[NH-]C(=O)c1coc(O)n1: N; 1499

NC(=O)c1coc([N+](=O)[O-])n1:

[NH-]C(=O)c1coc([N+](=O)[O-])n1: N; 1453

NC(=O)c1nc(Br)co1:

[NH-]C(=O)c1nc(Br)co1: N; 1466

NC(=O)c1nc(C(=O)O)co1:

NC(=O)c1nc(C(=O)[O-])co1: O; 1393
[NH-]C(=O)c1nc(C(=O)O)co1: N; 1434

NC(=O)c1nc(C(F)(F)F)co1:

[NH-]C(=O)c1nc(C(F)(F)F)co1: N; 1455

NC(=O)c1nc(C=O)co1:

[NH-]C(=O)c1nc(C=O)co1: N; 1455

NC(=O)c1nc(Cc2ccccc2)co1:

[NH-]C(=O)c1nc(Cc2ccccc2)co1: N; 1485

NC(=O)c1nc(N)co1:

[NH-]C(=O)c1nc(N)co1: N; 1491
[NH-]c1coc(C(N)=O)n1: N; 1510